Bond strengths of NCCC(=O)OC(=O)CB(O)O, computed (gas phase, 298.15 K, ±2 kJ/mol)

{"bond": "B-O", "radicals_formed": "NCCC(=O)OC(=O)C[B]O + [OH] (hydroxyl radical)", "bond_dissociation_enthalpy_kj_per_mol": 628}
{"bond": "O-H", "radicals_formed": "NCCC(=O)OC(=O)CB([O])O + [H] (hydrogen atom)", "bond_dissociation_enthalpy_kj_per_mol": 487}
{"bond": "C-B", "radicals_formed": "[CH2]C(=O)OC(=O)CCN + O[B]O", "bond_dissociation_enthalpy_kj_per_mol": 431}
{"bond": "N-H", "radicals_formed": "[NH]CCC(=O)OC(=O)CB(O)O + [H] (hydrogen atom)", "bond_dissociation_enthalpy_kj_per_mol": 412}
{"bond": "C-H", "radicals_formed": "NC[CH]C(=O)OC(=O)CB(O)O + [H] (hydrogen atom)", "bond_dissociation_enthalpy_kj_per_mol": 394}
{"bond": "C-H", "radicals_formed": "NCCC(=O)OC(=O)[CH]B(O)O + [H] (hydrogen atom)", "bond_dissociation_enthalpy_kj_per_mol": 388}
{"bond": "C-H", "radicals_formed": "N[CH]CC(=O)OC(=O)CB(O)O + [H] (hydrogen atom)", "bond_dissociation_enthalpy_kj_per_mol": 378}
{"bond": "C-C", "radicals_formed": "[CH2]CN + O=[C]OC(=O)CB(O)O", "bond_dissociation_enthalpy_kj_per_mol": 376}
{"bond": "C-O", "radicals_formed": "NCCC([O])=O + O=[C]CB(O)O", "bond_dissociation_enthalpy_kj_per_mol": 373}
{"bond": "C-O", "radicals_formed": "NCC[C]=O + [O]C(=O)CB(O)O", "bond_dissociation_enthalpy_kj_per_mol": 372}
{"bond": "C-C", "radicals_formed": "NCCC(=O)O[C]=O + [CH2]B(O)O", "bond_dissociation_enthalpy_kj_per_mol": 367}
{"bond": "C-N", "radicals_formed": "[NH2] (amino radical) + [CH2]CC(=O)OC(=O)CB(O)O", "bond_dissociation_enthalpy_kj_per_mol": 357}
{"bond": "C-C", "radicals_formed": "[CH2]N + [CH2]C(=O)OC(=O)CB(O)O", "bond_dissociation_enthalpy_kj_per_mol": 324}